## Geometry and vibrations (calculated, gas phase, Å, at the energy minimum)

### CC(=O)OCC(=S)OCO, C5H8O4S

Harmonic vibrations (cm^-1): 31, 64, 72, 95, 103, 159, 238, 279, 308, 322, 439, 497, 531, 573, 603, 652, 677, 715, 849, 943, 1006, 1038, 1062, 1071, 1134, 1145, 1228, 1254, 1276, 1307, 1333, 1398, 1413, 1436, 1462, 1469, 1480, 1487, 1515, 1818, 3067, 3071, 3079, 3139, 3143, 3181, 3185, 3753
Zero-point energy: 85.9 kcal/mol
Entropy at 298.15 K (vibrations below 60 cm^-1 counted as 60): 438.9 J/(mol K)
Rotational constants (GHz): 2.492, 0.617, 0.588

18
CC(=O)OCC(=S)OCO C5H8O4S
H -0.3970 -1.7415 -3.7230
C -0.2762 -1.3979 -1.6366
O -1.4262 -1.1044 -1.4565
C 0.2163 0.4300 0.8203
H -0.8583 -1.3940 0.7964
C -0.1610 2.0914 2.4704
H 0.8188 -1.5294 1.3715
C 0.3620 -1.7179 -2.9499
S 0.6824 1.5004 -0.3161
O -1.1620 2.8213 1.8816
H 1.0997 -0.9494 -3.1729
O 0.6355 -1.4782 -0.6332
C 0.1680 -1.0686 0.6322
H -0.3489 2.0463 3.5358
O -0.1760 0.7031 2.0565
H 0.8805 -2.6720 -2.8919
H -0.8913 2.9854 0.9705
H 0.8335 2.4754 2.2447

### CC(=O)OCOC(=S)CBr, C5H7BrO3S

Harmonic vibrations (cm^-1): 23, 44, 52, 71, 90, 101, 183, 215, 295, 327, 395, 480, 510, 584, 606, 675, 698, 800, 848, 896, 1014, 1037, 1074, 1128, 1137, 1160, 1223, 1244, 1289, 1302, 1353, 1410, 1442, 1471, 1480, 1487, 1505, 1830, 3070, 3097, 3114, 3145, 3172, 3187, 3208
Zero-point energy: 76.4 kcal/mol
Entropy at 298.15 K (vibrations below 60 cm^-1 counted as 60): 464.2 J/(mol K)
Rotational constants (GHz): 1.162, 0.383, 0.312

17
CC(=O)OCOC(=S)CBr C5H7BrO3S
C 1.7665 -0.4238 1.2100
C 0.7876 -0.0058 -0.8866
H 2.3078 -0.7144 3.2530
C -2.6732 0.6940 -1.7687
H -2.5674 0.5380 -2.8397
S 3.2565 -0.0008 0.7095
C -1.3299 0.9299 -1.1572
O -0.4882 -0.1089 -1.4431
Br 1.0739 -2.7753 2.6198
H 1.1653 1.0124 -0.9185
O 0.6621 -0.4174 0.4733
O -0.9970 1.8774 -0.5042
H -3.3136 1.5452 -1.5705
C 1.4564 -0.8686 2.6051
H 1.4346 -0.6968 -1.4175
H 0.5645 -0.3759 2.9794
H -3.1060 -0.2094 -1.3442